Distorted molecules: calculated positions (Å) and forces (eV/Å, ±0.009); atoms in the order of the SMILES, hydrogens last

C=CC[C@H]1CC[C@@H](C(N)=O)C1=O

Energy above the relaxed shape: 7.94 eV

atom x y z Fx Fy Fz
C1 1.08 -3.28 1.85 -2.37 6.21 -10.15
C2 0.46 -2.88 0.38 4.98 -2.50 10.03
C3 0.83 -1.72 -0.26 6.07 4.22 -0.85
C4 -0.27 -0.78 -0.30 0.71 0.54 -7.73
C5 -0.90 -0.18 0.76 -1.60 -1.37 8.67
C6 -1.67 0.97 0.33 -7.01 1.10 0.34
C7 -0.97 1.60 -0.70 7.10 0.34 -1.03
C8 0.12 2.64 -0.06 1.74 -3.41 -17.33
N9 1.06 3.30 -1.15 -4.71 0.78 5.00
O10 0.04 3.00 0.94 -0.80 5.42 15.78
C11 0.07 0.49 -1.21 -0.40 1.86 -3.43
O12 0.81 0.71 -2.24 -2.12 -1.88 4.04
H13 1.81 -2.60 2.12 1.15 0.65 1.10
H14 0.75 -4.13 2.12 -1.65 -5.54 2.68
H15 -0.16 -3.49 -0.10 -2.71 -2.75 -1.51
H16 1.38 -1.92 -1.29 -1.57 0.58 1.55
H17 1.71 -1.00 0.31 -1.90 -2.41 -1.00
H18 -1.03 -1.19 -1.00 -0.27 -0.10 0.13
H19 -0.05 0.10 1.53 -1.54 -0.13 -0.98
H20 -1.68 -0.88 1.39 2.25 1.32 -1.37
H21 -2.72 0.52 -0.32 2.51 1.11 2.31
H22 -2.03 1.77 1.14 0.67 -2.22 -1.45
H23 -1.33 2.21 -1.45 -1.38 0.74 -1.70
H24 1.18 2.60 -1.76 1.72 -2.67 -3.18
H25 1.77 3.79 -0.68 1.13 0.10 0.06

CN(CS)C(=O)CCCO

Energy above the relaxed shape: 9.09 eV

atom x y z Fx Fy Fz
C1 2.11 0.05 -0.59 11.76 19.88 10.76
N2 1.40 0.34 0.51 -1.82 6.07 5.33
C3 1.51 1.76 1.19 -1.80 -0.48 -0.16
S4 0.51 3.14 0.35 6.28 -0.06 -2.55
C5 0.30 -0.16 0.87 -8.85 0.84 4.76
O6 -0.73 0.31 1.73 5.32 -0.35 -2.97
C7 -0.16 -1.35 0.35 -0.58 -11.19 -5.30
C8 -0.96 -1.57 -1.08 -4.28 4.89 5.67
C9 -2.25 -0.51 -0.98 2.35 2.56 3.47
O10 -3.05 -0.59 0.19 -1.11 -1.70 -0.87
H11 2.10 0.80 -1.25 -0.48 3.02 -3.02
H12 1.92 -0.65 -0.88 -5.95 -23.15 -9.76
H13 3.24 0.11 -0.17 -1.99 -0.76 -1.48
H14 2.53 1.93 1.08 1.73 1.04 -0.12
H15 1.18 1.83 2.28 0.41 -1.00 -1.77
H16 -0.51 2.93 0.90 -5.15 -1.37 2.92
H17 -0.81 -2.23 0.77 1.08 2.68 1.34
H18 0.71 -2.12 0.01 -0.85 1.80 1.07
H19 -1.39 -2.42 -1.46 -0.30 -2.89 0.23
H20 -0.50 -1.09 -1.77 3.72 2.73 -5.04
H21 -1.92 0.64 -0.84 0.43 -2.43 -1.25
H22 -2.94 -0.52 -1.74 -0.99 -0.52 -1.94
H23 -2.58 -0.28 0.95 1.06 0.36 0.67